**Reaction energies, computed (gas phase, 298.15 K, machine-learned potential, ±0.9 kcal/mol)**

reaction,type,reaction enthalpy (kcal/mol),Gibbs energy of reaction (kcal/mol)
CC(=O)NCC(C(C)=O)C(=O)NCO + methanol (CO) ⇌ COC(C)(O)C(CNC(C)=O)C(=O)NCO,addition of methanol to the carbonyl group,-8.3,5.3
CC(=O)NCC(C(N)=O)C(=O)NCC(C)(C)C + water (O) ⇌ CC(=O)NCC(C(=O)O)C(=O)NCC(C)(C)C + ammonia (N),hydrolysis of the C(=O)-N bond,9.1,8.0